Bonds broken and formed, calculated (isolated molecules, 298.15 K, bond dissociation enthalpies in kcal/mol, ±0.6 kcal/mol):

CC(=O)c1cccc(S(=O)(=O)NCN)c1 + hydrogen fluoride (F) -> fluoromethane (CF) + NCNS(=O)(=O)c1cccc(C=O)c1: ΔH 20.6 kcal/mol
  broken: C-C in CC(=O)c1cccc(S(=O)(=O)NCN)c1 86.1, F-H in hydrogen fluoride (F) 136.3
  formed: C-F in fluoromethane (CF) 110.3, C-H in NCNS(=O)(=O)c1cccc(C=O)c1 91.5